Interaction energies, computed (gas phase, molecules kept rigid in the shapes that they have in contact, zero with the same shapes far apart, ±0.004 eV):

**c1ccoc1 and S=C=S, C···S**

distance (Å),energy (eV)
3.24,-0.048
3.44,-0.102
3.64,-0.115
3.84,-0.109
4.04,-0.095
4.34,-0.072
4.64,-0.053
5.14,-0.030
5.64,-0.016
6.64,-0.007
7.64,-0.003
9.64,-0.001

**CSCCCF and CSC, C···S**

distance (Å),energy (eV)
3.45,-0.140
3.65,-0.208
3.85,-0.223
4.05,-0.213
4.25,-0.192
4.55,-0.156
4.85,-0.123
5.35,-0.081
5.85,-0.053
6.85,-0.025
7.85,-0.013
9.85,-0.005

**C#COC and CSC, C···S**

distance (Å),energy (eV)
3.40,-0.089
3.60,-0.162
3.80,-0.179
4.00,-0.169
4.20,-0.148
4.50,-0.115
4.80,-0.086
5.30,-0.052
5.80,-0.032
6.80,-0.014
7.80,-0.007
9.80,-0.002

**Oc1ccno1 and Cl, N···Cl**

distance (Å),energy (eV)
2.82,-0.122
3.02,-0.262
3.22,-0.293
3.42,-0.276
3.62,-0.241
3.92,-0.185
4.22,-0.139
4.72,-0.087
5.22,-0.056
6.22,-0.027
7.22,-0.014
9.22,-0.006